Enthalpies of isomers of C8H18OSi, computed (isolated molecules, 298.15 K, ±0.2 kcal/mol)

isomer: ΔH relative to the lowest isomer listed (kcal/mol)
- C[Si](C)(C)[C@@H]1CC[C@H]1CO: 0.0
- C[Si](C)(C)[C@@H]1CC[C@@H]1CO: 1.1